Calculated geometry (gas phase, Å, at the energy minimum)

SCc1cccc(-c2ccc(Cl)cc2)c1, C13H11ClS

26
C13H11ClS
S 1.96 3.91 -0.57
H -1.67 -0.59 1.93
Cl -1.94 -4.31 -3.45
C -0.41 1.01 2.59
C 2.41 2.66 0.68
H -1.73 -4.35 -0.62
C -1.06 -1.84 -2.80
C -1.03 -2.38 -0.07
C 1.28 1.75 1.03
C -0.66 -0.86 -1.89
H 1.35 0.68 -0.82
C -1.44 -3.08 -2.33
C -0.83 0.05 1.69
C -0.64 -1.12 -0.52
C -0.20 -0.08 0.44
H 2.80 3.16 1.56
C 0.85 0.78 0.13
H -0.91 1.11 3.54
H 0.98 2.61 2.98
H -1.00 -2.61 0.98
H 3.23 2.11 0.22
H -0.39 0.12 -2.26
C -1.43 -3.37 -0.97
C 0.65 1.86 2.27
H -1.09 -1.63 -3.86
H 0.93 4.42 0.11

Rotational constants (GHz): 1.081, 0.193, 0.168

Sc1cccc(COc2ccccc2)c1, C13H12OS

27
C13H12OS
H -0.64 0.19 4.73
H -2.41 -1.35 -3.54
H -2.17 0.04 2.79
C -1.16 0.40 2.66
C -0.66 -2.25 -2.69
C 0.55 1.24 1.20
H -1.92 0.90 -2.61
C -0.10 0.27 -1.65
C -0.30 0.48 3.74
H -0.72 2.18 -0.88
S 1.53 -3.44 -1.64
C 1.00 0.94 3.55
H 1.68 1.01 4.38
H -0.88 -3.23 -3.09
H 1.64 -0.62 -0.80
H 0.74 2.23 -1.87
H -1.43 0.68 0.55
C 0.76 -0.79 -1.41
C -1.52 -1.19 -2.94
H 2.43 1.69 2.12
C 0.21 1.65 -1.12
C -1.24 0.07 -2.42
H 2.39 -2.82 -0.82
C -0.75 0.78 1.38
C 0.48 -2.05 -1.92
C 1.43 1.32 2.29
O 1.07 1.65 0.00

Rotational constants (GHz): 0.853, 0.325, 0.286